Effects of one substituent, calculated (isolated molecules, 298.15 K, machine-learned potential, ±0.6 kcal/mol)

Bond dissociation enthalpy:

substituent: molecule; product; bond dissociation enthalpy (kcal/mol)
2-hydroxyethyl: OCCCc1ccccc1; OCCCc1c[c]ccc1 + [H]; 112.1
chloromethyl: ClCCc1ccccc1; ClCCc1c[c]ccc1 + [H]; 112.7
trimethylsilyl: C[Si](C)(C)Cc1ccccc1; C[Si](C)(C)Cc1c[c]ccc1 + [H]; 112.4
2-furyl: c1ccc(Cc2ccco2)cc1 (2-benzylfuran); [c]1cccc(Cc2ccco2)c1 + [H]; 112.6
bromo: BrCc1ccccc1; BrCc1c[c]ccc1 + [H]; 112.9

Deprotonation enthalpy:

substituent: molecule; product; deprotonation enthalpy (kcal/mol)
hydroxymethyl: Cc1cccc(C(=O)NCCO)c1; Cc1cccc(C(=O)[N-]CCO)c1; 345.1
chloro: Cc1cccc(C(=O)NCCl)c1; Cc1cccc(C(=O)[N-]CCl)c1; 342.9
ethynyl: C#CCNC(=O)c1cccc(C)c1; C#CC[N-]C(=O)c1cccc(C)c1; 348.1
hydroxy: Cc1cccc(C(=O)NCO)c1; Cc1cccc(C(=O)[N-]CO)c1; 347.4
cyano: Cc1cccc(C(=O)NCC#N)c1; Cc1cccc(C(=O)[N-]CC#N)c1; 338.1

Proton affinity:

substituent: molecule; product; proton affinity (kcal/mol)
methylsulfonyl: CSc1ccc2ccc(S(C)(=O)=O)nc2c1; CSc1ccc2ccc(S(C)(=O)=O)[nH+]c2c1; 224.3
trifluoromethyl: CSc1ccc2ccc(C(F)(F)F)nc2c1; CSc1ccc2ccc(C(F)(F)F)[nH+]c2c1; 222.1
chloro: CSc1ccc2ccc(Cl)nc2c1; CSc1ccc2ccc(Cl)[nH+]c2c1; 224.3
nitro: CSc1ccc2ccc([N+](=O)[O-])nc2c1; CSc1ccc2ccc([N+](=O)[O-])[nH+]c2c1; 219.1
methyl: CSc1ccc2ccc(C)nc2c1; CSc1ccc2ccc(C)[nH+]c2c1; 233.7